Computed proton affinities of CCCCN (isolated molecules, 298.15 K, ±1.7 kJ/mol)

ion formed: atom; proton affinity (kJ/mol)
CCCC[NH3+]: N; 921